## Conformers of OCC[C@@H]1CCC[C@@H](COc2nncnc2C(F)(F)F)C1 (calculated, gas phase, atoms numbered as in the SMILES, hydrogens last, from a machine-learned potential, ±0.004 eV)

| conformer | shape | ΔE (eV) |
| --- | --- | --- |
| 1 | H22-O1-C2-C3 -60°; O1-C2-C3-C4 -171°; C2-C3-C4-C5 -63°; C7-C8-C9-O10 -175°; C8-C9-O10-C11 -177°; C3 on C4 axial; C9 on C8 equatorial | 0.000 |
| 2 | H22-O1-C2-C3 -66°; O1-C2-C3-C4 59°; C2-C3-C4-C5 -179°; C7-C8-C9-O10 -64°; C8-C9-O10-C11 102°; C3 on C4 axial; C9 on C8 equatorial | 0.042 |
| 3 | H22-O1-C2-C3 179°; O1-C2-C3-C4 81°; C2-C3-C4-C5 -62°; C7-C8-C9-O10 -65°; C8-C9-O10-C11 103°; C3 on C4 axial; C9 on C8 equatorial | 0.055 |
| 4 | H22-O1-C2-C3 164°; O1-C2-C3-C4 61°; C2-C3-C4-C5 -168°; C7-C8-C9-O10 61°; C8-C9-O10-C11 107° | 0.067 |